**Conformers of C=C[C@]1([C@@H](O)c2nonc2S(=O)(=O)NC)C[C@H](O)N1C(F)F (calculated, gas phase, atoms numbered as in the SMILES, hydrogens last, ±0.004 eV)**

| conformer | shape | energy above the lowest (eV) |
| --- | --- | --- |
| 1 | C1-C2-C3-C4 -119°; C2-C3-C4-O5 176°; C3-C4-O5-H27 -164°; C3-C4-C6-N7 -12°; N9-C10-S11-O12 -162°; hydrogen bond O5-H···O12 1.98 Å | 0.000 |
| 2 | C1-C2-C3-C4 108°; C2-C3-C4-O5 -56°; C3-C4-O5-H27 64°; C3-C4-C6-N7 -85°; N9-C10-S11-O12 -34° | 0.020 |
| 3 | C1-C2-C3-C4 97°; C2-C3-C4-O5 -83°; C3-C4-O5-H27 58°; C3-C4-C6-N7 78°; N9-C10-S11-O12 -144°; hydrogen bond O5-H···O12 1.92 Å | 0.132 |
| 4 | C1-C2-C3-C4 -13°; C2-C3-C4-O5 177°; C3-C4-O5-H27 -166°; C3-C4-C6-N7 -26°; N9-C10-S11-O12 -123°; hydrogen bond O5-H···O12 2.19 Å | 0.138 |
| 5 | C1-C2-C3-C4 155°; C2-C3-C4-O5 66°; C3-C4-O5-H27 51°; C3-C4-C6-N7 -42°; N9-C10-S11-O12 159° | 0.209 |